Distorted molecules: computed positions (bohr), displacements from the relaxed shape (bohr), forces (hartree/bohr, ±0.00018) and work on the way back, half of force times distance (hartree); atoms in the order of the SMILES, hydrogens last

# N#C[C@@](N)(CS)CC(=O)O

atom x y z dx dy dz Fx Fy Fz work
N1 -0.695 -1.660 -4.778 0.000 0.000 0.000 -0.0009 0.0005 0.0002 0.0000
C2 -0.517 -0.685 -2.829 0.000 0.000 0.000 0.0013 -0.0014 0.0001 0.0000
C3 -0.411 0.619 -0.340 0.000 0.000 0.000 0.0102 0.0006 -0.0056 0.0000
N4 1.264 2.785 -0.316 0.000 0.000 0.000 -0.0019 0.0007 0.0005 0.0000
C5 -3.103 1.494 0.305 0.000 0.000 0.000 0.0001 -0.0010 0.0011 0.0000
S6 -4.398 3.798 -1.861 0.000 0.000 0.000 0.0006 -0.0009 0.0003 0.0000
C7 0.414 -1.274 1.680 0.000 0.000 0.000 -0.0695 0.0094 0.0267 0.0000
C8 2.732 -2.456 1.591 -0.302 -0.147 0.306 0.1892 0.0892 -0.1900 0.0642
O9 4.542 -1.580 -0.253 0.000 0.000 0.000 -0.0965 -0.0398 0.0914 0.0000
O10 3.523 -4.191 2.916 0.000 0.000 0.000 -0.0102 -0.0727 0.0784 0.0000
H11 3.007 2.258 -0.898 0.000 0.000 0.000 0.0015 -0.0035 0.0011 0.0000
H12 0.593 4.120 -1.513 0.000 0.000 0.000 -0.0009 -0.0002 0.0003 0.0000
H13 -3.028 2.439 2.131 0.000 0.000 0.000 -0.0002 0.0003 0.0004 0.0000
H14 -4.364 -0.123 0.439 0.000 0.000 0.000 -0.0003 -0.0001 0.0000 0.0000
H15 -4.590 2.234 -3.842 0.000 0.000 0.000 0.0001 0.0001 0.0001 0.0000
H16 0.389 -0.323 3.508 0.000 0.000 0.000 -0.0081 0.0032 0.0035 0.0000
H17 -0.897 -2.861 1.781 0.000 0.000 0.000 -0.0134 0.0035 0.0031 0.0000
H18 5.232 -4.739 2.587 0.000 0.000 0.000 -0.0011 0.0120 -0.0118 0.0000

Sum of the work: 0.0642 hartree. Energy above the relaxed shape: 0.0744 hartree

# C[C@@H](C[S@](C)=O)OC(=O)Cc1cccs1

atom x y z dx dy dz Fx Fy Fz work
C1 1.893 3.608 4.445 -0.003 0.059 0.031 0.0017 -0.0637 -0.0446 0.0026
C2 -0.154 2.679 2.636 -0.007 0.036 -0.005 0.0153 -0.0242 0.0233 0.0005
C3 0.434 3.042 -0.105 -0.049 0.006 0.032 0.0275 -0.0065 -0.0178 0.0010
S4 0.006 6.337 -1.070 -0.016 0.044 -0.006 -0.0097 -0.0207 0.0090 0.0004
C5 0.866 5.784 -4.220 -0.019 -0.038 0.090 0.0178 0.0229 -0.0480 0.0028
O6 2.042 7.816 0.079 -0.031 0.003 -0.017 0.0119 0.0116 0.0073 0.0002
O7 -0.471 -0.043 3.246 -0.074 0.004 0.167 0.0211 0.0113 -0.0202 0.0024
C8 -2.477 -1.112 2.141 0.065 0.010 -0.112 0.0231 -0.0559 0.0705 0.0035
O9 -4.236 0.008 1.436 0.049 -0.013 0.092 -0.0500 0.0311 -0.0402 0.0033
C10 -2.397 -4.075 2.527 0.011 -0.113 0.008 0.0118 0.0459 -0.0230 0.0026
C11 -0.917 -4.972 0.338 0.116 0.110 0.031 -0.0291 -0.0386 -0.0505 0.0046
C12 -2.042 -6.319 -1.731 0.020 0.067 -0.059 -0.0251 0.0222 0.0607 0.0013
C13 -0.196 -7.083 -3.382 0.035 0.067 0.105 -0.0472 -0.0516 -0.0749 0.0065
C14 2.153 -6.526 -2.978 0.001 -0.127 -0.127 0.0319 0.0557 0.0681 0.0078
S15 2.244 -4.604 -0.210 0.059 0.160 -0.152 0.0065 -0.0116 -0.0025 0.0005
H16 2.158 5.455 4.052 -0.085 -0.095 -0.053 0.0141 0.0631 -0.0065 0.0034
H17 1.382 3.251 6.287 0.049 0.017 -0.079 -0.0141 -0.0039 0.0419 0.0020
H18 3.623 2.525 4.057 -0.018 0.004 0.004 -0.0031 0.0061 0.0002 0.0000
H19 -1.909 3.485 3.099 0.054 -0.035 0.033 -0.0238 0.0152 0.0038 0.0008
H20 2.473 2.471 -0.528 0.032 -0.059 0.011 -0.0251 0.0098 0.0046 0.0007
H21 -0.812 1.975 -1.371 -0.013 0.045 -0.058 -0.0001 0.0003 0.0061 0.0002
H22 0.783 7.809 -5.151 -0.037 0.140 0.054 0.0042 -0.0429 0.0155 0.0027
H23 2.827 4.938 -4.455 0.031 -0.128 -0.069 -0.0221 0.0150 0.0085 0.0016
H24 -0.459 4.515 -5.222 0.002 -0.036 -0.016 0.0019 0.0093 0.0082 0.0002
H25 -1.502 -4.557 4.249 -0.032 -0.119 -0.040 0.0091 0.0002 0.0195 0.0005
H26 -4.292 -4.785 2.502 0.038 -0.100 -0.043 -0.0085 -0.0028 -0.0041 -0.0001
H27 -4.143 -6.818 -1.837 -0.086 -0.033 -0.025 0.0377 0.0094 0.0021 0.0018
H28 -0.606 -8.169 -5.092 0.060 0.036 0.085 -0.0050 0.0018 0.0057 -0.0001
H29 3.831 -6.707 -3.947 -0.054 0.015 -0.080 0.0274 -0.0087 -0.0225 -0.0001

Sum of the work: 0.0537 hartree. Energy above the relaxed shape: 0.0547 hartree

# CC(=O)CC(=S)C(F)F

atom x y z dx dy dz Fx Fy Fz work
C1 0.966 -2.557 3.554 -0.019 -0.015 0.026 0.0265 -0.0028 -0.0670 0.0011
C2 -0.671 -0.807 2.036 0.017 0.023 0.038 0.0212 -0.0347 -0.0349 0.0009
O3 -2.155 0.571 2.943 0.005 -0.062 0.005 -0.0309 0.0332 0.0223 0.0011
C4 -0.420 -1.082 -0.911 -0.002 0.025 -0.037 -0.0051 -0.0030 0.0242 0.0005
C5 -1.524 1.113 -2.217 -0.056 -0.011 0.030 0.0225 0.0216 -0.0120 0.0009
S6 -4.356 1.409 -3.228 0.002 -0.007 -0.075 -0.0095 -0.0011 -0.0004 0.0000
C7 0.397 3.287 -2.700 0.001 0.051 0.008 -0.0113 -0.0481 0.0007 0.0012
F8 1.734 3.695 -0.630 -0.017 0.015 -0.055 0.0125 0.0078 0.0233 0.0007
F9 2.050 2.466 -4.468 -0.026 -0.004 0.029 0.0046 -0.0023 -0.0087 0.0002
H10 0.389 -2.497 5.360 -0.020 0.008 -0.136 -0.0182 0.0000 0.0656 0.0043
H11 2.920 -1.880 3.379 -0.013 0.003 0.012 -0.0035 -0.0038 0.0018 0.0000
H12 0.890 -4.489 2.787 -0.032 -0.025 -0.007 0.0005 0.0069 0.0025 0.0001
H13 1.549 -1.389 -1.292 -0.022 0.004 0.044 0.0107 0.0026 -0.0071 0.0003
H14 -1.422 -2.786 -1.417 0.032 0.022 -0.010 -0.0045 -0.0058 -0.0004 0.0001
H15 -0.459 4.939 -3.339 0.035 -0.039 -0.013 -0.0156 0.0294 -0.0097 0.0008

Sum of the work: 0.0121 hartree. Energy above the relaxed shape: 0.0116 hartree

# C(=C/[C@@H]1CO1)/C=N/Oc1ccccc1

atom x y z dx dy dz Fx Fy Fz work
C1 -3.800 1.266 -1.993 0.089 -0.133 -0.067 -0.0711 0.1013 0.0240 0.0107
C2 -5.640 0.914 -3.802 0.010 0.225 -0.194 0.1256 -0.1151 0.0276 0.0150
C3 -5.766 -1.497 -5.376 -0.059 0.202 -0.349 0.1660 -0.0261 0.3952 0.0765
C4 -6.738 -1.499 -7.404 0.029 0.262 0.186 -0.1386 -0.1212 -0.3423 0.0497
O5 -8.445 -2.805 -5.473 -0.255 -0.120 0.028 0.0455 0.0427 -0.0164 0.0086
C6 -1.921 -0.289 -1.086 -0.209 -0.199 0.118 0.0784 0.0412 0.0349 0.0102
N7 -0.055 0.632 0.412 0.123 -0.211 -0.012 -0.0931 0.0125 -0.0321 0.0069
O8 1.890 -0.891 0.710 0.100 -0.038 -0.143 0.0122 -0.0007 0.0293 0.0015
C9 3.244 0.006 2.837 -0.217 0.048 0.158 0.0915 -0.1137 -0.0745 0.0185
C10 3.007 2.120 4.135 -0.125 0.002 0.007 -0.1686 -0.0075 -0.1143 -0.0101
C11 4.669 2.662 5.666 -0.280 -0.047 -0.273 0.1837 0.0895 0.3041 0.0693
C12 6.846 1.281 6.854 -0.204 0.102 0.555 -0.2685 -0.0936 -0.3017 0.0611
C13 7.169 -0.832 4.957 -0.173 0.147 0.133 0.0733 -0.0307 0.0432 0.0057
C14 5.590 -1.517 3.015 0.036 0.080 0.007 -0.0527 0.0248 -0.0032 0.0000
H15 -3.942 3.259 -0.816 0.112 0.039 0.194 0.0022 -0.0516 -0.0318 0.0040
H16 -7.100 1.901 -4.077 0.112 -0.050 -0.077 -0.1061 0.0956 -0.0161 0.0077
H17 -4.345 -2.934 -4.238 -0.006 0.206 0.306 -0.0335 0.0280 -0.0526 0.0051
H18 -7.584 0.134 -8.170 -0.117 0.157 0.241 -0.0054 0.0128 -0.0177 0.0008
H19 -6.013 -3.453 -9.047 0.104 -0.264 -0.146 -0.0227 0.0714 0.0424 0.0137
H20 -1.464 -1.710 -2.257 -0.112 0.234 -0.254 0.0169 -0.0679 -0.0273 0.0054
H21 1.217 3.076 3.660 -0.281 -0.223 -0.191 0.0147 0.0086 0.0146 0.0044
H22 4.465 3.918 7.623 -0.236 -0.471 0.548 -0.0205 0.0019 -0.0662 0.0162
H23 8.262 1.343 7.692 -0.181 -0.313 -0.020 0.2176 0.0447 0.1604 0.0283
H24 9.053 -2.158 5.147 0.087 0.031 0.062 -0.0466 0.0349 -0.0031 0.0016
H25 5.884 -3.045 1.565 0.133 0.218 -0.280 -0.0002 0.0183 0.0239 0.0014

Sum of the work: 0.4121 hartree. Energy above the relaxed shape: 0.4044 hartree

# CC(=O)[C@@H]1NC(=O)[C@H]1Br

atom x y z dx dy dz Fx Fy Fz work
C1 2.098 1.391 -3.334 0.000 0.000 0.000 -0.0021 0.0006 0.0006 0.0000
C2 1.958 1.119 -0.512 0.000 0.000 0.000 0.0033 -0.0004 0.0073 0.0000
O3 3.788 1.165 0.856 0.000 0.000 0.000 0.0000 -0.0011 0.0017 0.0000
C4 -0.671 0.789 0.574 0.000 0.000 0.000 -0.0112 0.0012 -0.1340 0.0000
N5 -1.100 0.219 2.900 -0.308 -0.262 -0.402 0.1369 0.2510 0.2655 0.1073
C6 -1.680 -1.956 3.260 0.000 0.000 0.000 -0.0634 -0.1662 -0.0305 0.0000
O7 -2.157 -3.477 4.859 0.000 0.000 0.000 0.0052 0.0002 0.0165 0.0000
C8 -1.733 -1.935 0.344 0.000 0.000 0.000 -0.0147 -0.0510 -0.0616 0.0000
Br9 -4.973 -2.310 -1.228 0.000 0.000 0.000 -0.0016 -0.0010 -0.0022 0.0000
H10 0.916 -0.016 -4.267 0.000 0.000 0.000 0.0000 0.0000 0.0003 0.0000
H11 4.044 1.223 -3.958 0.000 0.000 0.000 0.0000 0.0000 0.0007 0.0000
H12 1.367 3.243 -3.864 0.000 0.000 0.000 0.0000 0.0002 -0.0003 0.0000
H13 -1.949 2.223 -0.175 0.000 0.000 0.000 0.0012 0.0012 -0.0053 0.0000
H14 0.236 1.360 4.641 0.000 0.000 0.000 -0.0553 -0.0342 -0.0562 0.0000
H15 -0.456 -3.301 -0.503 0.000 0.000 0.000 0.0017 -0.0006 -0.0024 0.0000

Sum of the work: 0.1073 hartree. Energy above the relaxed shape: 0.1180 hartree